Conformers (computed, gas phase, atoms numbered as in the SMILES, hydrogens last, ±0.4 kJ/mol)

**CO/C(CN)=N\Cc1ccc(C)cc1**

conformer	shape	ΔE (kJ/mol)
1	C1-O2-C3-C4 1°; O2-C3-C4-N5 -180°; C3-C4-N5-H20 -58°; C3-N6-C7-C8 180°; N6-C7-C8-C9 -12°	0.0
2	C1-O2-C3-C4 3°; O2-C3-C4-N5 180°; C3-C4-N5-H20 -56°; C3-N6-C7-C8 82°; N6-C7-C8-C9 -111°	0.5
3	C1-O2-C3-C4 -4°; O2-C3-C4-N5 -74°; C3-C4-N5-H20 -65°; C3-N6-C7-C8 173°; N6-C7-C8-C9 28°	2.3
4	C1-O2-C3-C4 -9°; O2-C3-C4-N5 -71°; C3-C4-N5-H20 -64°; C3-N6-C7-C8 -84°; N6-C7-C8-C9 -70°	2.7
5	C1-O2-C3-C4 0°; O2-C3-C4-N5 -178°; C3-C4-N5-H20 -52°; C3-N6-C7-C8 -177°; N6-C7-C8-C9 -95°	3.1

**CP(C)[C@H](Cl)CC(F)(F)F**

conformer	shape	ΔE (kJ/mol)
1	C1-P2-C4-Cl5 -51°; P2-C4-C6-C7 -159°; C4-C6-C7-F8 -70°	0.0
2	C1-P2-C4-Cl5 56°; P2-C4-C6-C7 -59°; C4-C6-C7-F8 76°	3.5
3	C1-P2-C4-Cl5 -166°; P2-C4-C6-C7 -166°; C4-C6-C7-F8 -67°	3.9
4	C1-P2-C4-Cl5 42°; P2-C4-C6-C7 58°; C4-C6-C7-F8 -68°	7.6
5	C1-P2-C4-Cl5 -178°; P2-C4-C6-C7 -160°; C4-C6-C7-F8 56°	9.1

**FC(F)(F)OCCC(Br)Br**

conformer	shape	ΔE (kJ/mol)
1	F1-C2-O5-C6 60°; C2-O5-C6-C7 177°; O5-C6-C7-C8 61°; C6-C7-C8-Br9 -174°	0.0
2	F1-C2-O5-C6 177°; C2-O5-C6-C7 -103°; O5-C6-C7-C8 -57°; C6-C7-C8-Br9 -64°	3.6
3	F1-C2-O5-C6 -180°; C2-O5-C6-C7 180°; O5-C6-C7-C8 -180°; C6-C7-C8-Br9 -62°	5.3
4	F1-C2-O5-C6 -62°; C2-O5-C6-C7 179°; O5-C6-C7-C8 -175°; C6-C7-C8-Br9 -63°	6.7
5	F1-C2-O5-C6 57°; C2-O5-C6-C7 -103°; O5-C6-C7-C8 -179°; C6-C7-C8-Br9 61°	7.7

**COCNCC1CC1**

conformer	shape	ΔE (kJ/mol)
1	C1-O2-C3-N4 -66°; O2-C3-N4-C5 -54°; C3-N4-C5-C6 178°; N4-C5-C6-C7 -154°	0.0
2	C1-O2-C3-N4 -178°; O2-C3-N4-C5 62°; C3-N4-C5-C6 -179°; N4-C5-C6-C7 85°	0.5
3	C1-O2-C3-N4 -176°; O2-C3-N4-C5 57°; C3-N4-C5-C6 66°; N4-C5-C6-C7 -160°	1.4
4	C1-O2-C3-N4 -179°; O2-C3-N4-C5 -63°; C3-N4-C5-C6 84°; N4-C5-C6-C7 151°	3.9
5	C1-O2-C3-N4 179°; O2-C3-N4-C5 -63°; C3-N4-C5-C6 177°; N4-C5-C6-C7 147°	5.5

**CCC/C=C\C(=O)O**

conformer	shape	ΔE (kJ/mol)
1	C1-C2-C3-C4 -178°; C2-C3-C4-C5 -92°; C4-C5-C6-O7 11°; C5-C6-O8-H18 -179°	0.0
2	C1-C2-C3-C4 67°; C2-C3-C4-C5 -109°; C4-C5-C6-O7 7°; C5-C6-O8-H18 -180°	0.5
3	C1-C2-C3-C4 60°; C2-C3-C4-C5 90°; C4-C5-C6-O7 -10°; C5-C6-O8-H18 180°	2.4
4	C1-C2-C3-C4 -177°; C2-C3-C4-C5 -97°; C4-C5-C6-O7 -170°; C5-C6-O8-H18 180°	5.8
5	C1-C2-C3-C4 68°; C2-C3-C4-C5 -116°; C4-C5-C6-O7 -174°; C5-C6-O8-H18 -180°	6.3

**CC/C=C(/B(O)O)C1CC1**

conformer	shape	ΔE (kJ/mol)
1	C1-C2-C3-C4 -120°; C3-C4-B5-O6 -4°; C4-B5-O6-H17 179°; C4-B5-O7-H18 3°; C3-C4-C8-C9 128°	0.0
2	C1-C2-C3-C4 -126°; C3-C4-B5-O6 -179°; C4-B5-O6-H17 -3°; C4-B5-O7-H18 180°; C3-C4-C8-C9 -125°	0.9
3	C1-C2-C3-C4 -85°; C3-C4-B5-O6 -180°; C4-B5-O6-H17 -180°; C4-B5-O7-H18 0°; C3-C4-C8-C9 -145°	6.9